Calculated positions (Å), displacements from the relaxed shape (Å), forces (eV/Å, ±0.009) and work on the way back, half of force times distance (eV), a distorted molecule. Atoms in the order of the SMILES, hydrogens last

# CC(=O)CCC(=O)/N=C/c1ccc([N+](=O)[O-])cc1

{"atoms": ["C", "C", "O", "C", "C", "C", "O", "N", "C", "C", "C", "C", "C", "N", "O", "O", "C", "C", "H", "H", "H", "H", "H", "H", "H", "H", "H", "H", "H", "H"],
 "positions": [[1.79, -2.19, 4.29], [1.4, -2.0, 2.85], [1.45, -0.92, 2.31], [0.92, -3.23, 2.11], [0.45, -2.88, 0.71], [-0.76, -1.89, 0.84], [-1.52, -1.9, 1.65], [-0.76, -1.01, -0.32], [-0.59, 0.23, -0.08], [-0.69, 1.24, -1.14], [-0.46, 2.58, -0.81], [-0.55, 3.57, -1.77], [-0.88, 3.19, -3.06], [-0.98, 4.24, -4.1], [-1.28, 3.88, -5.23], [-0.77, 5.39, -3.76], [-1.12, 1.87, -3.42], [-1.02, 0.9, -2.45], [2.31, -1.31, 4.65], [2.42, -3.07, 4.41], [0.89, -2.35, 4.87], [1.73, -3.96, 2.08], [0.11, -3.67, 2.69], [0.1, -3.77, 0.18], [1.26, -2.45, 0.12], [-0.36, 0.58, 0.92], [-0.2, 2.84, 0.21], [-0.37, 4.61, -1.55], [-1.37, 1.64, -4.44], [-1.2, -0.14, -2.69]],
 "displacements": [[0.0, 0.0, 0.0], [0.0, 0.0, 0.0], [0.0, 0.0, 0.0], [0.0, 0.0, 0.0], [0.0, 0.0, 0.0], [-0.07, 0.0, 0.07], [0.0, 0.0, 0.0], [0.0, 0.0, 0.0], [0.0, 0.0, 0.0], [0.0, 0.0, 0.0], [0.0, 0.0, 0.0], [0.0, 0.0, 0.0], [0.0, 0.0, 0.0], [0.0, 0.0, 0.0], [0.0, 0.0, 0.0], [0.0, 0.0, 0.0], [0.0, 0.0, 0.0], [0.0, 0.0, 0.0], [0.0, 0.0, 0.0], [0.0, 0.0, 0.0], [0.0, 0.0, 0.0], [0.0, 0.0, 0.0], [0.0, 0.0, 0.0], [0.0, 0.0, 0.0], [0.0, 0.0, 0.0], [0.0, 0.0, 0.0], [0.0, 0.0, 0.0], [0.0, 0.0, 0.0], [0.0, 0.0, 0.0], [0.0, 0.0, 0.0]],
 "forces": [[0.0, 0.01, 0.03], [0.04, 0.03, -0.01], [-0.03, -0.01, 0.03], [0.12, -0.1, -0.06], [-0.74, 0.21, 0.5], [8.05, -0.06, -8.29], [-6.67, 0.01, 6.98], [-0.61, -0.25, 0.64], [0.02, -0.11, 0.05], [0.14, 0.03, -0.03], [-0.01, 0.03, -0.02], [0.0, -0.01, 0.02], [0.0, 0.0, -0.04], [0.0, -0.03, 0.04], [0.0, 0.01, -0.02], [0.0, 0.01, -0.01], [0.0, 0.04, 0.0], [0.0, -0.04, 0.01], [-0.01, 0.0, 0.0], [0.0, -0.01, 0.0], [0.01, 0.0, 0.0], [0.0, -0.01, 0.05], [0.0, -0.03, 0.02], [-0.03, 0.0, 0.02], [-0.22, 0.18, 0.03], [-0.07, 0.08, 0.04], [0.0, 0.0, 0.0], [0.0, 0.01, 0.0], [0.0, 0.0, 0.0], [0.0, 0.02, 0.01]],
 "work": [[0.0], [0.0], [0.0], [0.0], [0.0], [0.57], [0.0], [0.0], [0.0], [0.0], [0.0], [0.0], [0.0], [0.0], [0.0], [0.0], [0.0], [0.0], [0.0], [0.0], [0.0], [0.0], [0.0], [0.0], [0.0], [0.0], [0.0], [0.0], [0.0], [0.0]]}

Sum of the work: 0.57 eV. Energy above the relaxed shape: 0.52 eV